## Bond dissociation enthalpies, calculated (gas phase, 298.15 K, machine-learned potential, ±0.5 kcal/mol)

### C=CC=CC(=O)[SiH3]

bond: radicals formed, bond dissociation enthalpy (kcal/mol)
- C-Si: C=CC=C[C]=O + [SiH3], 71.0
- Si-H: C=CC=CC(=O)[SiH2] + [H], 89.2
- C-C: [CH]=CC=C + O=[C][SiH3], 89.7
- C-H: C=[C]C=CC(=O)[SiH3] + [H], 97.4
- C-H: C=C[C]=CC(=O)[SiH3] + [H], 101.1
- C-H: C=CC=[C]C(=O)[SiH3] + [H], 109.4
- C-H: [CH]=CC=CC(=O)[SiH3] + [H], 112.7
- C-C: [CH]=C + [CH]=CC(=O)[SiH3], 116.5

### C=CC=CC(=O)[Si](C)(C)C

- C-Si: C=CC=C[C]=O + C[Si](C)C, 76.3
- C-C: [CH]=CC=C + C[Si](C)(C)[C]=O, 88.5
- C-Si: C=CC=CC(=O)[Si](C)C + [CH3], 89.6
- C-H: C=[C]C=CC(=O)[Si](C)(C)C + [H], 98.2
- C-H: C=C[C]=CC(=O)[Si](C)(C)C + [H], 100.3
- C-H: [CH2][Si](C)(C)C(=O)C=CC=C + [H], 100.4
- C-H: C=CC=[C]C(=O)[Si](C)(C)C + [H], 110.0
- C-H: [CH]=CC=CC(=O)[Si](C)(C)C + [H], 112.0
- C-C: [CH]=C + [CH]=CC(=O)[Si](C)(C)C, 115.9